Conformers (calculated, isolated molecules, atoms numbered as in the SMILES, hydrogens last, machine-learned potential, ±0.4 kJ/mol)

C#CC[C@@H]1CC[C@@H]1OC:

conformer: shape | ΔE (kJ/mol)
1: C2-C3-C4-C5 -73°; C6-C7-O8-C9 175° | 0.00
2: C2-C3-C4-C5 -73°; C6-C7-O8-C9 73° | 0.03
3: C2-C3-C4-C5 180°; C6-C7-O8-C9 167° | 2.39
4: C2-C3-C4-C5 -66°; C6-C7-O8-C9 81° | 4.07
5: C2-C3-C4-C5 177°; C6-C7-O8-C9 84° | 4.16

C#CC[C@@H]1CC[C@@H]1OC(F)(F)F:

1: C2-C3-C4-C5 -71°; C6-C7-O8-C9 165°; C7-O8-C9-F10 176° | 0.00
2: C2-C3-C4-C5 -72°; C6-C7-O8-C9 82°; C7-O8-C9-F10 -179° | 1.48
3: C2-C3-C4-C5 41°; C6-C7-O8-C9 162°; C7-O8-C9-F10 176° | 4.86
4: C2-C3-C4-C5 175°; C6-C7-O8-C9 96°; C7-O8-C9-F10 -58° | 5.91
5: C2-C3-C4-C5 176°; C6-C7-O8-C9 149°; C7-O8-C9-F10 172° | 6.15

C#CC[C@@H]1CC[C@H]1OC(F)(F)F:

1: C2-C3-C4-C5 55°; C6-C7-O8-C9 -162°; C7-O8-C9-F10 63° | 0.00
2: C2-C3-C4-C5 52°; C6-C7-O8-C9 -82°; C7-O8-C9-F10 -60° | 0.31
3: C2-C3-C4-C5 -68°; C6-C7-O8-C9 -85°; C7-O8-C9-F10 57° | 3.26
4: C2-C3-C4-C5 171°; C6-C7-O8-C9 -86°; C7-O8-C9-F10 59° | 5.65
5: C2-C3-C4-C5 52°; C6-C7-O8-C9 83°; C7-O8-C9-F10 68° | 8.39